Effects of one substituent, computed (isolated molecules, 298.15 K, machine-learned potential, ±0.5 kcal/mol):

Bond dissociation enthalpy:

substituent: molecule | product | bond dissociation enthalpy (kcal/mol)
isopropyl: COCOC(=O)c1cccc(C(C)C)c1 | [CH2]OC + CC(C)c1cccc(C([O])=O)c1 | 89.5
H: COCOC(=O)c1ccccc1 | [CH2]OC + [O]C(=O)c1ccccc1 | 89.7
acetoxy: COCOC(=O)c1cccc(OC(C)=O)c1 | [CH2]OC + CC(=O)Oc1cccc(C([O])=O)c1 | 89.8
mercapto: COCOC(=O)c1cccc(S)c1 | [CH2]OC + [O]C(=O)c1cccc(S)c1 | 90.0
nitro: COCOC(=O)c1cccc([N+](=O)[O-])c1 | [CH2]OC + [O]C(=O)c1cccc([N+](=O)[O-])c1 | 91.3

carbamoyl: NC(=O)c1cccc(C(=O)CF)c1 | NC(=O)c1[c]ccc(C(=O)CF)c1 + [H] | 111.4
phenyl: O=C(CF)c1cccc(-c2ccccc2)c1 | O=C(CF)c1cc[c]c(-c2ccccc2)c1 + [H] | 112.7
hydroxy: O=C(CF)c1cccc(O)c1 | O=C(CF)c1cc[c]c(O)c1 + [H] | 114.0
carboxy: O=C(O)c1cccc(C(=O)CF)c1 | O=C(O)c1[c]ccc(C(=O)CF)c1 + [H] | 114.1
methylsulfonyl: CS(=O)(=O)c1cccc(C(=O)CF)c1 | CS(=O)(=O)c1[c]ccc(C(=O)CF)c1 + [H] | 114.8

Deprotonation enthalpy:

substituent: molecule | product | deprotonation enthalpy (kcal/mol)
cyano: N#Cc1nc(C(=O)O)c[nH]1 | N#Cc1nc(C(=O)O)c[n-]1 | 312.7
hydroxymethyl: O=C(O)c1c[nH]c(CO)n1 | O=C(O)c1c[n-]c(CO)n1 | 325.2
acetamido: CC(=O)Nc1nc(C(=O)O)c[nH]1 | CC(=O)Nc1nc(C(=O)O)c[n-]1 | 326.5
methoxy: COc1nc(C(=O)O)c[nH]1 | COc1nc(C(=O)O)c[n-]1 | 330.5
ethyl: CCc1nc(C(=O)O)c[nH]1 | CCc1nc(C(=O)O)c[n-]1 | 331.4